**Vibrations (computed, gas phase, harmonic)**

C=Cc1nc2c([C@@H](C)CNN)ccc(NC(C)=O)c2[nH]1, C14H19N5O

Frequencies (harmonic, cm-1): 11, 27, 41, 49, 65, 81, 111, 121, 139, 148, 176, 185, 221, 229, 232, 243, 266, 310, 330, 346, 389, 415, 429, 438, 495, 550, 556, 561, 571, 605, 613, 630, 634, 647, 662, 734, 738, 774, 792, 800, 808, 813, 896, 914, 931, 948, 957, 975, 992, 1004, 1004, 1017, 1042, 1059, 1076, 1100, 1104, 1121, 1157, 1175, 1190, 1220, 1262, 1273, 1287, 1307, 1322, 1336, 1339, 1348, 1374, 1384, 1390, 1409, 1413, 1432, 1437, 1472, 1474, 1478, 1500, 1503, 1506, 1523, 1554, 1559, 1579, 1645, 1670, 1685, 1689, 1740, 3014, 3033, 3056, 3059, 3070, 3106, 3118, 3139, 3158, 3161, 3161, 3180, 3187, 3261, 3431, 3523, 3531, 3571, 3633
Zero-point energy: 204.6 kcal/mol
Entropy at 298.15 K (vibrations below 60 cm^-1 counted as 60): 605.2 J/(mol K)
Rotational constants (GHz): 0.461, 0.245, 0.182

C=Cc1nc2c([nH]1)[C@@]1(OC)CCC[C@H]21, C11H14N2O

Frequencies (harmonic, cm-1): 48, 69, 134, 160, 166, 204, 214, 227, 266, 317, 323, 353, 429, 480, 490, 519, 563, 595, 644, 679, 712, 743, 767, 772, 817, 845, 883, 908, 908, 962, 981, 987, 1008, 1018, 1032, 1038, 1107, 1129, 1166, 1178, 1185, 1194, 1210, 1230, 1254, 1262, 1267, 1298, 1300, 1331, 1363, 1395, 1407, 1424, 1454, 1476, 1483, 1498, 1502, 1503, 1511, 1520, 1558, 1686, 3024, 3026, 3067, 3080, 3087, 3090, 3119, 3136, 3138, 3146, 3150, 3199, 3246, 3669
Zero-point energy: 147.7 kcal/mol
Entropy at 298.15 K (vibrations below 60 cm^-1 counted as 60): 454.5 J/(mol K)
Rotational constants (GHz): 1.851, 0.428, 0.414

C=Cc1nc2c(s1)C[C@@](COc1cc[nH]n1)(OC(F)(F)F)C2, C13H12F3N3O2S

Frequencies (harmonic, cm-1): 16, 34, 42, 49, 58, 84, 101, 118, 152, 153, 164, 188, 229, 262, 270, 283, 314, 338, 359, 396, 417, 426, 445, 500, 511, 527, 552, 557, 594, 624, 634, 649, 698, 706, 710, 718, 737, 758, 760, 788, 830, 864, 885, 917, 938, 951, 963, 990, 1002, 1003, 1023, 1060, 1074, 1085, 1098, 1121, 1125, 1131, 1174, 1190, 1200, 1225, 1229, 1242, 1273, 1292, 1307, 1320, 1323, 1328, 1364, 1409, 1425, 1429, 1442, 1489, 1497, 1500, 1503, 1512, 1538, 1570, 1594, 1666, 3042, 3057, 3068, 3102, 3103, 3132, 3160, 3179, 3261, 3268, 3291, 3706
Zero-point energy: 154.9 kcal/mol
Entropy at 298.15 K (vibrations below 60 cm^-1 counted as 60): 603.1 J/(mol K)
Rotational constants (GHz): 0.351, 0.157, 0.122

C=Cc1nc2nc([C@@H](C)NC)c(NO)c(F)c2nc1C(F)(F)F, C13H13F4N5O

Frequencies (harmonic, cm-1): 29, 40, 44, 73, 80, 108, 119, 148, 163, 164, 185, 185, 198, 208, 234, 258, 262, 264, 295, 316, 324, 338, 347, 390, 429, 448, 462, 479, 487, 517, 524, 558, 570, 625, 636, 661, 668, 684, 718, 744, 764, 776, 804, 814, 845, 847, 862, 889, 945, 978, 1007, 1008, 1029, 1067, 1084, 1097, 1104, 1124, 1152, 1178, 1186, 1190, 1200, 1235, 1256, 1276, 1332, 1352, 1355, 1372, 1381, 1394, 1408, 1433, 1448, 1458, 1463, 1476, 1482, 1500, 1508, 1514, 1522, 1530, 1582, 1588, 1602, 1661, 1674, 3004, 3009, 3040, 3103, 3120, 3141, 3145, 3163, 3227, 3263, 3392, 3514, 3565
Zero-point energy: 166.4 kcal/mol
Entropy at 298.15 K (vibrations below 60 cm^-1 counted as 60): 619.6 J/(mol K)
Rotational constants (GHz): 0.524, 0.141, 0.120

C=Cc1nc[nH]c1C#Cc1ccccn1, C12H9N3

Frequencies (harmonic, cm-1): 20, 36, 52, 109, 118, 149, 213, 250, 281, 299, 402, 406, 439, 522, 524, 540, 590, 615, 615, 640, 664, 702, 749, 780, 789, 846, 847, 904, 940, 953, 984, 1004, 1012, 1014, 1045, 1065, 1092, 1115, 1140, 1165, 1219, 1266, 1297, 1313, 1320, 1328, 1401, 1427, 1461, 1480, 1502, 1524, 1588, 1610, 1634, 1688, 2276, 3158, 3173, 3176, 3195, 3210, 3217, 3256, 3262, 3668
Zero-point energy: 114.8 kcal/mol
Entropy at 298.15 K (vibrations below 60 cm^-1 counted as 60): 472.2 J/(mol K)
Rotational constants (GHz): 1.545, 0.248, 0.214